Geometry, computed (isolated molecules, Å, at the energy minimum)

19
C5H7F3N2O2
H -0.030 1.994 1.437
H -0.239 0.712 -1.995
N 1.522 -0.124 0.490
O -2.117 -0.721 -2.301
F -1.262 0.915 2.576
H 2.245 0.270 1.067
H -1.759 -2.682 -1.898
C 0.194 -0.155 1.078
C -1.645 -1.622 -1.661
C -0.701 -0.102 -0.149
H -1.680 0.336 0.021
O -0.904 -1.480 -0.560
F 1.863 -0.636 -1.743
C 1.456 0.359 -0.844
H 0.018 -1.059 1.659
H 2.123 1.193 -1.051
C -0.057 1.043 1.969
F 0.889 1.075 2.945
N 0.083 0.685 -1.040

Structure: O=CO[C@@H]1N[C@H](F)N[C@H]1C(F)F

22
C9H9NO3
C -1.813 -2.493 0.669
C 0.619 0.580 0.091
C 1.733 0.818 -0.721
H -1.634 -3.270 1.417
H 0.468 -0.125 -3.718
H -2.025 0.665 0.987
O -1.621 -1.291 1.225
O 1.539 1.570 3.419
H -2.642 -0.362 -0.320
H -0.115 0.495 2.186
C 1.678 0.573 -2.084
O -2.140 -2.697 -0.466
C -0.597 -0.166 -1.859
C -1.793 -0.168 0.330
H 2.636 1.195 -0.265
C 0.683 0.836 1.534
H 2.548 0.761 -2.697
N 1.687 1.449 2.035
H -1.501 -0.572 -2.291
H 2.337 2.038 3.675
C 0.511 0.078 -2.658
C -0.560 0.086 -0.489

Structure: O=COCc1ccccc1/C=N/O

19
C4H7N5O3
H 2.373 -0.477 3.676
H -1.134 1.708 -0.051
N 0.032 -0.049 0.066
O -0.660 -2.318 -1.094
H -1.302 1.651 -2.518
H 0.475 1.744 -0.806
H -1.918 0.151 -1.838
H 0.093 -0.780 -2.376
N 2.418 1.033 2.317
O -0.085 0.067 -2.800
N 1.706 1.226 1.232
N 1.032 -0.705 2.140
C -1.275 -1.943 -0.143
C -1.011 0.745 -1.989
O -1.095 -0.786 0.538
H -2.108 -2.470 0.329
C 0.880 0.159 1.146
N 1.996 -0.100 2.824
C -0.417 1.142 -0.652

Structure: O=CON(CCO)c1nn[nH]n1

28
C8H9FN6O3S
N 4.491 0.745 -1.370
N 3.162 2.096 -0.492
H -0.617 -2.243 1.681
H 5.337 0.391 -1.781
C -1.895 -0.679 2.555
C -1.899 0.836 2.399
N 3.418 -0.018 -1.186
O -2.284 -0.173 -4.189
C -0.701 -1.160 1.767
S -1.522 1.139 0.642
H 0.828 1.458 0.164
N 1.310 0.657 -0.217
H -0.887 1.227 -3.701
C -1.511 0.360 -3.463
C 0.654 -0.536 -0.220
H -2.182 -2.198 -0.101
C -1.674 -1.335 -0.513
H -1.816 -0.986 3.596
H -2.867 1.278 2.617
H -1.138 1.296 3.023
N -1.945 -1.120 -1.738
N 4.374 1.991 -0.973
C -0.768 -0.515 0.373
F 0.444 -0.707 2.406
H -2.804 -1.107 2.130
C 2.606 0.868 -0.631
O -1.226 0.019 -2.170
O 1.112 -1.585 -0.607

Structure: O=CO/N=C\[C@@]1(C(=O)Nc2nn[nH]n2)SCC[C@@H]1F